**Heats of reaction (calculated, isolated molecules, 298.15 K, from a machine-learned potential, ±4 kJ/mol)**

{"reaction": "CC(=O)NCC(=O)N=[N+]=[N-] + O ⇌ CC(=O)O + [N-]=[N+]=NC(=O)CN", "heat_of_reaction_kj_per_mol": 21, "delta_g_kj_per_mol": 15}
{"reaction": "CC(C)C1CCC(Cc2ccccc2)C1 + O[N+](=O)[O-] ⇌ CC(C)C1CCC(Cc2cccc([N+](=O)[O-])c2)C1 + O", "heat_of_reaction_kj_per_mol": -130, "delta_g_kj_per_mol": -123}
{"reaction": "CC(F)c1ccc(N)cc1 + O[N+](=O)[O-] ⇌ CC(F)c1ccc(N)cc1[N+](=O)[O-] + O", "heat_of_reaction_kj_per_mol": -121, "delta_g_kj_per_mol": -112}
{"reaction": "CC(=O)OC1CC(S(C)(=O)=O)CO1 + O ⇌ CC(=O)O + CS(=O)(=O)C1COC(O)C1", "heat_of_reaction_kj_per_mol": 0, "delta_g_kj_per_mol": -4}
{"reaction": "CC(C)c1ncccc1Cc1ccccc1 + O[N+](=O)[O-] ⇌ CC(C)c1ncc([N+](=O)[O-])cc1Cc1ccccc1 + O", "heat_of_reaction_kj_per_mol": -123, "delta_g_kj_per_mol": -117}
{"reaction": "C#CCNCC(C)C + [H][H] ⇌ C=CCNCC(C)C", "heat_of_reaction_kj_per_mol": -170, "delta_g_kj_per_mol": -134}
{"reaction": "O=Cc1ccc2ccc(C3CC3)nc2c1 + ClCl ⇌ O=Cc1ccc2c(Cl)cc(C3CC3)nc2c1 + Cl", "heat_of_reaction_kj_per_mol": -116, "delta_g_kj_per_mol": -113}
{"reaction": "CCc1cocc1-c1ccccc1 + O[N+](=O)[O-] ⇌ CCc1coc([N+](=O)[O-])c1-c1ccccc1 + O", "heat_of_reaction_kj_per_mol": -104, "delta_g_kj_per_mol": -99}
{"reaction": "O=C(COC(F)(F)F)CC(O)Oc1ccccc1 + CO ⇌ COC(O)(COC(F)(F)F)CC(O)Oc1ccccc1", "heat_of_reaction_kj_per_mol": -54, "delta_g_kj_per_mol": 3}
{"reaction": "Oc1c[nH]c2cc(-c3ccccc3)ccc12 + ClCl ⇌ Oc1c[nH]c2cc(-c3ccc(Cl)cc3)ccc12 + Cl", "heat_of_reaction_kj_per_mol": -124, "delta_g_kj_per_mol": -121}